# Enthalpies of isomers (calculated, gas phase, 298.15 K)

## C11H13FN2 (±0.6 kcal/mol)

isomer,relative enthalpy (kcal/mol)
C#Cc1nc(N)c(F)cc1C(C)(C)C,24.4
CN(C)[C@@H](F)Cc1ccc(C#N)cc1,0.0

## C8H13F3O (±0.2 kcal/mol)

isomer,relative enthalpy (kcal/mol)
CC(C)(C)[C@@H]1C[C@@H]1OC(F)(F)F,2.4
CC(C)(C)[C@@H]1C[C@H]1OC(F)(F)F,0.0

## C16H25NOSi (±0.3 kcal/mol)

isomer,relative enthalpy (kcal/mol)
C=CC[Si](C)(C)[C@@H]1C[C@@H](C)C[C@@H]2Cc3nocc3[C@H]21,2.7
C=CC[Si](C)(C)[C@@H]1C[C@@H](C)C[C@@H]2Cc3nocc3[C@@H]21,1.5
C=CC[Si](C)(C)[C@@H]1C[C@@H](C)C[C@H]2Cc3nocc3[C@H]21,1.1
C=CC[Si](C)(C)[C@@H]1C[C@H](C)C[C@@H]2Cc3nocc3[C@@H]21,0.0

## C15H22N2 (±0.3 kcal/mol)

isomer,relative enthalpy (kcal/mol)
C[C@@H](c1ccncc1)[C@@H]1CC[C@@H]2CCN[C@H]2C1,5.0
C[C@@H](c1ccncc1)[C@@H]1CC[C@@H]2CCN[C@@H]2C1,2.5
C[C@@H](c1ccncc1)[C@@H]1CC[C@H]2CCN[C@@H]2C1,0.2
C[C@@H](c1ccncc1)[C@H]1CC[C@@H]2CCN[C@H]2C1,0.0